Heats of reaction, computed (gas phase, 298.15 K, ±3 kJ/mol)

reaction                                                                                                           reaction enthalpy (kJ/mol)  Gibbs energy of reaction (kJ/mol)
CC#Cc1cc(C(N)=O)on1 + nitric acid (O[N+](=O)[O-]) → CC#Cc1noc(C(N)=O)c1[N+](=O)[O-] + water (O)                    -75.1                       -66.8
CC#Cc1cc(C(N)=O)on1 + hydrogen ([H][H]) → CC=Cc1cc(C(N)=O)on1                                                      -178.6                      -137.8
CC#Cc1cc(C(N)=O)on1 + water (O) → CC#Cc1cc(C(=O)O)on1 + ammonia (N)                                                20.1                        21.5
CC#Cc1cc(C(N)=O)on1 + chlorine (ClCl) → NC(=O)c1cc(C#CCCl)no1 + hydrogen chloride (Cl)                             -95.5                       -91.2
CC#Cc1cc(C(N)=O)on1 + chlorine (ClCl) → CC#Cc1noc(C(N)=O)c1Cl + hydrogen chloride (Cl)                             -96.3                       -94.5
CC#Cc1cc(C(N)=O)on1 + methane (C) → CC#Cc1cc(C)on1 + formamide (NC=O)                                              22.1                        11.6
CC(N=[N+]=[N-])c1ccc(C#N)cc1 + chlorine (ClCl) → CC(N=[N+]=[N-])c1ccc(C#N)c(Cl)c1 + hydrogen chloride (Cl)         -113.4                      -110.3
CC(N=[N+]=[N-])c1ccc(C#N)cc1 + hydrogen ([H][H]) → CC(N)c1ccc(C#N)cc1 + nitrogen (N#N)                             -323.3                      -331.5
CC(N=[N+]=[N-])c1ccc(C#N)cc1 + acetylene (C#C) → CC(c1ccc(C#N)cc1)n1ccnn1                                          -272.6                      -219.0
CC(N=[N+]=[N-])c1ccc(C#N)cc1 + methane (C) → CCN=[N+]=[N-] + Cc1ccc(C#N)cc1                                        16.6                        2.9
CC(N=[N+]=[N-])c1ccc(C#N)cc1 + chlorine (ClCl) → CC(Cl)(N=[N+]=[N-])c1ccc(C#N)cc1 + hydrogen chloride (Cl)         -124.8                      -120.2
CC(N=[N+]=[N-])c1ccc(C#N)cc1 + nitric acid (O[N+](=O)[O-]) → CC(N=[N+]=[N-])c1ccc(C#N)cc1[N+](=O)[O-] + water (O)  -103.8                      -96.0
CC(N=[N+]=[N-])c1ccc(C#N)cc1 + chlorine (ClCl) → N#Cc1ccc(C(CCl)N=[N+]=[N-])cc1 + hydrogen chloride (Cl)           -111.5                      -109.0
CC(N=[N+]=[N-])c1ccc(C#N)cc1 + water (O) → CC(N=[N+]=[N-])c1ccc(C(N)=O)cc1                                         -74.5                       -26.7
CC(=O)CCCCCC(F)(F)F + water (O) → CC(O)(O)CCCCCC(F)(F)F                                                            -20.9                       28.4
CC(=O)CCCCCC(F)(F)F + methane (C) → CCCCCCC(C)=O + fluoroform (FC(F)F)                                             43.1                        32.8
CC(=O)CCCCCC(F)(F)F + hydrogen ([H][H]) → CC(O)CCCCCC(F)(F)F                                                       -52.5                       -15.0
CC(=O)CCCCCC(F)(F)F + chlorine (ClCl) → CC(=O)C(Cl)CCCCC(F)(F)F + hydrogen chloride (Cl)                           -117.4                      -115.2
CC(=O)CCCCCC(F)(F)F + chlorine (ClCl) → CC(=O)CCC(Cl)CCC(F)(F)F + hydrogen chloride (Cl)                           -134.1                      -129.6
CC(=O)CCCCCC(F)(F)F + hydrogen cyanide (C#N) → CC(O)(C#N)CCCCCC(F)(F)F                                             -43.4                       4.6
CC(=O)CCCCCC(F)(F)F + hydroxylamine (NO) → CC(CCCCCC(F)(F)F)=NO + water (O)                                        -41.4                       -35.1
CC(=O)CCCCCC(F)(F)F + methane (C) → CC(F)(F)F + CCCCCC(C)=O                                                        8.5                         -0.9
CC#CCCc1ccccc1 + methane (C) → CC#CC + ethylbenzene (CCc1ccccc1)                                                   10.5                        5.8
CC#CCCc1ccccc1 + chlorine (ClCl) → ClCC#CCCc1ccccc1 + hydrogen chloride (Cl)                                       -104.3                      -97.5
CC#CCCc1ccccc1 + nitric acid (O[N+](=O)[O-]) → CC#CCCc1ccccc1[N+](=O)[O-] + water (O)                              -121.5                      -110.3
CC#CCCc1ccccc1 + hydrogen ([H][H]) → CC=CCCc1ccccc1                                                                -160.6                      -118.4
CC#CCCc1ccccc1 + chlorine (ClCl) → CC#CCC(Cl)c1ccccc1 + hydrogen chloride (Cl)                                     -124.0                      -119.5
CC#CCCc1ccccc1 + methane (C) → propyne (C#CC) + CCCc1ccccc1                                                        25.2                        24.0
CC#CCCc1ccccc1 + chlorine (ClCl) → CC#CCCc1ccccc1Cl + hydrogen chloride (Cl)                                       -126.5                      -121.0
CC#CCCc1ccccc1 + nitric acid (O[N+](=O)[O-]) → CC#CCCc1ccc([N+](=O)[O-])cc1 + water (O)                            -130.9                      -122.7